## Computed proton affinities (gas phase, 298.15 K, machine-learned potential, ±2 kJ/mol)

### C=CC(NC=CF)OC(C)=O

ion formed: atom | proton affinity (kJ/mol)
C=CC([NH2+]C=CF)OC(C)=O: N | 888.3

### COCCC#CC1CCC1

C[OH+]CCC#CC1CCC1: O | 846.4

### COc1nc([N+](=O)[O-])nnc1B(O)O

COc1nc([N+](=O)[O-])n[nH+]c1B(O)O: N | 865.5
COc1nc([N+](=O)[O-])[nH+]nc1B(O)O: N | 851.7
COc1[nH+]c([N+](=O)[O-])nnc1B(O)O: N | 780.3
COc1nc([N+](=O)[O-])nnc1B(O)[OH2+]: O | 742.1
C[OH+]c1nc([N+](=O)[O-])nnc1B(O)O: O | 713.4

### O=C(Cc1cn[nH]c1)n1cnnn1

O=C(Cc1c[nH][nH+]c1)n1cnnn1: N | 878.4
O=C(Cc1cn[nH]c1)n1c[nH+]nn1: N | 855.3
O=C(Cc1cn[nH]c1)n1cn[nH+]n1: N | 844.0
O=C(Cc1cn[nH]c1)n1cnn[nH+]1: N | 795.4
[OH+]=C(Cc1cn[nH]c1)n1cnnn1: O | 778.5

### C#CC(C=C)OCC=C

C#CC(C=C)[OH+]CC=C: O | 834.5